# Conformers (computed, isolated molecules, atoms numbered as in the SMILES, hydrogens last, ±0.1 kcal/mol)

## CP(C)c1ncc(Cc2cc(N)cs2)o1

{"conformer": "1", "shape": "C1-P2-C4-N5 -115°; C6-C7-C8-C9 117°; C7-C8-C9-C10 114°; C10-C11-N12-H26 -163°", "relative_energy_kcal_per_mol": 0.00}
{"conformer": "2", "shape": "C1-P2-C4-N5 118°; C6-C7-C8-C9 2°; C7-C8-C9-C10 101°; C10-C11-N12-H26 -37°", "relative_energy_kcal_per_mol": 0.04}
{"conformer": "3", "shape": "C1-P2-C4-N5 -11°; C6-C7-C8-C9 115°; C7-C8-C9-C10 90°; C10-C11-N12-H26 37°", "relative_energy_kcal_per_mol": 0.18}
{"conformer": "4", "shape": "C1-P2-C4-N5 122°; C6-C7-C8-C9 110°; C7-C8-C9-C10 -22°; C10-C11-N12-H26 36°", "relative_energy_kcal_per_mol": 0.19}
{"conformer": "5", "shape": "C1-P2-C4-N5 18°; C6-C7-C8-C9 -106°; C7-C8-C9-C10 117°; C10-C11-N12-H26 -38°", "relative_energy_kcal_per_mol": 0.26}

## N#Cc1ccc(C[C@@H](C#N)C(F)(F)F)cc1

{"conformer": "1", "shape": "C5-C6-C7-C8 86°; C6-C7-C8-C9 64°; C7-C8-C11-F12 60°", "relative_energy_kcal_per_mol": 0.00}
{"conformer": "2", "shape": "C5-C6-C7-C8 80°; C6-C7-C8-C9 -63°; C7-C8-C11-F12 49°", "relative_energy_kcal_per_mol": 1.04}
{"conformer": "3", "shape": "C5-C6-C7-C8 109°; C6-C7-C8-C9 170°; C7-C8-C11-F12 -174°", "relative_energy_kcal_per_mol": 1.59}

## N=C(CCN)OCC=O

{"conformer": "1", "shape": "N1-C2-C3-C4 107°; C2-C3-C4-N5 -60°; C3-C4-N5-H15 -168°; N1-C2-O6-C7 -8°; C2-O6-C7-C8 -73°", "relative_energy_kcal_per_mol": 0.00}
{"conformer": "2", "shape": "N1-C2-C3-C4 -80°; C2-C3-C4-N5 -61°; C3-C4-N5-H15 61°; N1-C2-O6-C7 5°; C2-O6-C7-C8 75°; hydrogen bond N5-H···O9 2.25 Å", "relative_energy_kcal_per_mol": 1.24}
{"conformer": "3", "shape": "N1-C2-C3-C4 22°; C2-C3-C4-N5 -64°; C3-C4-N5-H15 -61°; N1-C2-O6-C7 8°; C2-O6-C7-C8 74°; hydrogen bond N1-H···N5 2.19 Å", "relative_energy_kcal_per_mol": 1.75}
{"conformer": "4", "shape": "N1-C2-C3-C4 110°; C2-C3-C4-N5 -61°; C3-C4-N5-H15 -58°; N1-C2-O6-C7 -2°; C2-O6-C7-C8 69°", "relative_energy_kcal_per_mol": 2.24}
{"conformer": "5", "shape": "N1-C2-C3-C4 102°; C2-C3-C4-N5 -63°; C3-C4-N5-H15 -62°; N1-C2-O6-C7 1°; C2-O6-C7-C8 -70°", "relative_energy_kcal_per_mol": 2.29}

## C[S@@](=O)[C@H](Br)CCF

{"conformer": "1", "shape": "C1-S2-C4-Br5 70°; S2-C4-C6-C7 -164°; C4-C6-C7-F8 59°", "relative_energy_kcal_per_mol": 0.00}
{"conformer": "2", "shape": "C1-S2-C4-Br5 -56°; S2-C4-C6-C7 -171°; C4-C6-C7-F8 59°", "relative_energy_kcal_per_mol": 0.11}
{"conformer": "3", "shape": "C1-S2-C4-Br5 -56°; S2-C4-C6-C7 -64°; C4-C6-C7-F8 -58°", "relative_energy_kcal_per_mol": 0.81}
{"conformer": "4", "shape": "C1-S2-C4-Br5 72°; S2-C4-C6-C7 -161°; C4-C6-C7-F8 -179°", "relative_energy_kcal_per_mol": 0.93}
{"conformer": "5", "shape": "C1-S2-C4-Br5 74°; S2-C4-C6-C7 -60°; C4-C6-C7-F8 -169°", "relative_energy_kcal_per_mol": 1.66}

## CCC/C=C/c1cccc(CC)c1

{"conformer": "1", "shape": "C1-C2-C3-C4 -66°; C2-C3-C4-C5 119°; C4-C5-C6-C7 170°; C9-C10-C11-C12 88°", "relative_energy_kcal_per_mol": 0.00}
{"conformer": "2", "shape": "C1-C2-C3-C4 180°; C2-C3-C4-C5 -119°; C4-C5-C6-C7 169°; C9-C10-C11-C12 87°", "relative_energy_kcal_per_mol": 0.02}
{"conformer": "3", "shape": "C1-C2-C3-C4 -65°; C2-C3-C4-C5 121°; C4-C5-C6-C7 -165°; C9-C10-C11-C12 -96°", "relative_energy_kcal_per_mol": 0.07}
{"conformer": "4", "shape": "C1-C2-C3-C4 -67°; C2-C3-C4-C5 114°; C4-C5-C6-C7 -19°; C9-C10-C11-C12 -80°", "relative_energy_kcal_per_mol": 0.12}
{"conformer": "5", "shape": "C1-C2-C3-C4 -180°; C2-C3-C4-C5 0°; C4-C5-C6-C7 171°; C9-C10-C11-C12 90°", "relative_energy_kcal_per_mol": 0.44}

## COc1ccc(C(C)(C)CC(=O)O)c(S(C)(=O)=O)c1

{"conformer": "1", "shape": "C1-O2-C3-C4 1°; C5-C6-C7-C8 8°; C6-C7-C10-C11 60°; C7-C10-C11-O12 -3°; C10-C11-O13-H33 179°", "relative_energy_kcal_per_mol": 0.00}
{"conformer": "2", "shape": "C1-O2-C3-C4 1°; C5-C6-C7-C8 0°; C6-C7-C10-C11 -62°; C7-C10-C11-O12 -89°; C10-C11-O13-H33 -178°", "relative_energy_kcal_per_mol": 0.21}
{"conformer": "3", "shape": "C1-O2-C3-C4 -1°; C5-C6-C7-C8 130°; C6-C7-C10-C11 50°; C7-C10-C11-O12 75°; C10-C11-O13-H33 178°", "relative_energy_kcal_per_mol": 0.25}
{"conformer": "4", "shape": "C1-O2-C3-C4 1°; C5-C6-C7-C8 126°; C6-C7-C10-C11 180°; C7-C10-C11-O12 8°; C10-C11-O13-H33 -178°", "relative_energy_kcal_per_mol": 0.69}
{"conformer": "5", "shape": "C1-O2-C3-C4 177°; C5-C6-C7-C8 10°; C6-C7-C10-C11 32°; C7-C10-C11-O12 75°; C10-C11-O13-H33 3°; hydrogen bond O13-H···O17 2.03 Å", "relative_energy_kcal_per_mol": 0.94}